**Proton affinities, calculated (gas phase, 298.15 K, from a machine-learned potential, ±0.5 kcal/mol)**

FC(F)N1CC1c1ccco1:

ion formed: atom; proton affinity (kcal/mol)
- FC(F)[NH+]1CC1c1ccco1: N; 211.6

Cc1cocc1CN:

- Cc1cocc1C[NH3+]: N; 219.2

NCSCc1ccccc1:

- [NH3+]CSCc1ccccc1: N; 223.5